# Reaction enthalpies from bond strengths (calculated, isolated molecules, 298.15 K, bond dissociation enthalpies in kcal/mol, machine-learned potential, ±0.5 kcal/mol)

CP(C)CCOS(C)(=O)=O + Br → CP(C)CBr + COS(C)(=O)=O: ΔH 5.7 kcal/mol
  broken: C-C in CP(C)CCOS(C)(=O)=O 85.3, Br-H in Br 87.2
  formed: C-Br in CP(C)CBr 66.7, C-H in COS(C)(=O)=O 100.1

CS(=O)(=O)OCCCC#N + BrBr → CS(=O)(=O)OCBr + N#CCCBr: ΔH 2.8 kcal/mol
  broken: C-C in CS(=O)(=O)OCCCC#N 92.9, Br-Br in BrBr 46.0
  formed: C-Br in CS(=O)(=O)OCBr 65.9, C-Br in N#CCCBr 70.2

CS(=O)(=O)OCCCN + Cl → NCCl + CCOS(C)(=O)=O: ΔH 2.9 kcal/mol
  broken: C-C in CS(=O)(=O)OCCCN 85.0, Cl-H in Cl 103.0
  formed: C-Cl in NCCl 81.9, C-H in CCOS(C)(=O)=O 103.2

CS(=O)(=O)OCCS + Cl → O=S(=O)(CCl)OCCS + [H][H]: ΔH 22.6 kcal/mol
  broken: C-H in CS(=O)(=O)OCCS 105.2, Cl-H in Cl 103.0
  formed: C-Cl in O=S(=O)(CCl)OCCS 81.5, H-H in [H][H] 104.1

CS(=O)(=O)OCC[N+](=O)[O-] + CCl → COS(C)(=O)=O + O=[N+]([O-])CCCl: ΔH 1.3 kcal/mol
  broken: O-C in CS(=O)(=O)OCC[N+](=O)[O-] 87.1, C-Cl in CCl 83.6
  formed: O-C in COS(C)(=O)=O 85.9, C-Cl in O=[N+]([O-])CCCl 83.5